Computed geometry of O[C@H](Cc1cccs1)[C@@H](O)[SiH3], C7H12O2SSi (gas phase, Å, at the energy minimum)

23
C7H12O2SSi
O 1.0263 1.7180 0.1575
C 0.9089 0.3934 -0.3501
C -0.0630 -0.4412 0.4868
C -1.4362 0.1524 0.5253
C -2.4608 -0.0301 -0.3629
C -3.6139 0.7440 -0.0569
C -3.4470 1.5087 1.0608
S -1.8939 1.2813 1.7456
C 2.3301 -0.1508 -0.3352
O 2.8764 -0.1002 0.9809
Si 2.5345 -1.9253 -0.9476
H 0.1454 2.0691 0.3201
H 0.5527 0.4219 -1.3863
H 0.3472 -0.5502 1.4909
H -0.1345 -1.4400 0.0521
H -2.3908 -0.7047 -1.2039
H -4.5245 0.7291 -0.6353
H -4.1513 2.1795 1.5222
H 2.9117 0.4989 -1.0027
H 2.7250 0.7965 1.2975
H 3.9678 -2.2143 -1.1223
H 1.8427 -2.0576 -2.2482
H 1.9470 -2.8782 0.0119

Rotational constants (GHz): 1.882, 0.414, 0.371